## Conformers of CS(=O)(=O)C(=N)CC(=O)O, computed (isolated molecules, atoms numbered as in the SMILES, hydrogens last, ±0.4 kJ/mol)

conformer: shape | relative energy (kJ/mol)
- 1: C1-S2-C5-N6 91°; S2-C5-C7-C8 71°; C5-C7-C8-O9 7°; C7-C8-O10-H17 -179° | 0.0
- 2: C1-S2-C5-N6 115°; S2-C5-C7-C8 112°; C5-C7-C8-O9 140°; C7-C8-O10-H17 -179°; hydrogen bond N6-H···O4 2.22 Å | 8.0
- 3: C1-S2-C5-N6 -113°; S2-C5-C7-C8 63°; C5-C7-C8-O9 -137°; C7-C8-O10-H17 -178°; hydrogen bond N6-H···O4 2.23 Å | 9.0
- 4: C1-S2-C5-N6 48°; S2-C5-C7-C8 76°; C5-C7-C8-O9 19°; C7-C8-O10-H17 -179° | 10.2
- 5: C1-S2-C5-N6 -104°; S2-C5-C7-C8 78°; C5-C7-C8-O9 26°; C7-C8-O10-H17 -178°; hydrogen bond N6-H···O4 2.28 Å | 10.9

17
CS(=O)(=O)C(=N)CC(=O)O conformer 1, 0.0 kJ/mol
C -1.501 -0.959 1.249
S -1.513 -0.268 -0.372
O -1.757 1.143 -0.281
O -2.335 -1.114 -1.190
C 0.180 -0.464 -1.014
N 0.492 -1.502 -1.661
C 1.100 0.713 -0.899
C 1.535 1.013 0.509
O 1.303 0.333 1.475
O 2.249 2.146 0.562
H -2.531 -0.879 1.591
H -1.205 -2.002 1.178
H -0.822 -0.396 1.878
H -0.302 -2.144 -1.713
H 1.986 0.512 -1.499
H 0.613 1.603 -1.298
H 2.509 2.267 1.484

17
CS(=O)(=O)C(=N)CC(=O)O conformer 2, 8.0 kJ/mol
C 1.028 -1.647 -0.618
S 1.657 -0.009 -0.449
O 1.756 0.577 -1.755
O 2.789 -0.051 0.430
C 0.371 0.906 0.442
N 0.614 1.354 1.595
C -0.916 1.195 -0.284
C -2.098 0.452 0.290
O -3.197 0.907 0.429
O -1.783 -0.825 0.604
H 1.803 -2.195 -1.152
H 0.864 -2.066 0.369
H 0.109 -1.624 -1.195
H 1.548 1.064 1.896
H -1.133 2.257 -0.217
H -0.826 0.932 -1.339
H -2.589 -1.226 0.953

17
CS(=O)(=O)C(=N)CC(=O)O conformer 3, 9.0 kJ/mol
C -0.145 1.321 -1.874
S 0.851 0.077 -1.114
O 0.283 -1.202 -1.420
O 2.225 0.369 -1.402
C 0.635 0.368 0.662
N 1.615 0.764 1.352
C -0.721 0.088 1.238
C -1.144 -1.362 1.139
O -2.239 -1.728 0.812
O -0.156 -2.185 1.519
H -1.189 1.150 -1.626
H 0.198 2.300 -1.548
H 0.009 1.201 -2.944
H 2.437 0.883 0.753
H -0.683 0.360 2.293
H -1.491 0.681 0.750
H -0.485 -3.086 1.408

17
CS(=O)(=O)C(=N)CC(=O)O conformer 4, 10.2 kJ/mol
C 0.473 -1.461 -1.871
S 1.068 -1.095 -0.257
O 1.576 -2.287 0.347
O 1.882 0.086 -0.311
C -0.438 -0.615 0.621
N -1.431 -1.383 0.479
C -0.327 0.669 1.387
C -0.384 1.839 0.432
O -0.813 1.786 -0.690
O 0.070 2.961 1.005
H 1.352 -1.734 -2.451
H -0.228 -2.287 -1.802
H 0.003 -0.566 -2.270
H -2.240 -1.046 0.999
H -1.159 0.755 2.088
H 0.603 0.718 1.950
H -0.005 3.661 0.344